# Bond dissociation enthalpies, calculated (isolated molecules, 298.15 K, some bonds left out, ±1.8 kJ/mol)

## C=Cc1cc(S)cnn1

| bond | radicals formed | bond dissociation enthalpy (kJ/mol) |
| --- | --- | --- |
| C-C | [CH]=C (vinyl radical) + Sc1c[c]nnc1 | 476.1 |
| C-H | C=Cc1[c]c(S)cnn1 + [H] (hydrogen atom) | 463.8 |
| C-H | [CH]=Cc1cc(S)cnn1 + [H] (hydrogen atom) | 463.4 |
| C-H | C=Cc1cc(S)[c]nn1 + [H] (hydrogen atom) | 454.7 |
| C-H | C=[C]c1cc(S)cnn1 + [H] (hydrogen atom) | 447.3 |
| C-S | C=Cc1c[c]cnn1 + [SH] (sulfanyl radical) | 363.4 |
| S-H | C=Cc1cc([S])cnn1 + [H] (hydrogen atom) | 352.1 |

## C=Cc1cc[nH]c1

| bond | radicals formed | bond dissociation enthalpy (kJ/mol) |
| --- | --- | --- |
| C-C | [CH]=C (vinyl radical) + [c]1cc[nH]c1 | 515.1 |
| C-H | C=Cc1[c][nH]cc1 + [H] (hydrogen atom) | 501.7 |
| C-H | C=Cc1c[c][nH]c1 + [H] (hydrogen atom) | 500.3 |
| C-H | C=Cc1[c]c[nH]c1 + [H] (hydrogen atom) | 499.3 |
| C-H | [CH]=Cc1cc[nH]c1 + [H] (hydrogen atom) | 466.5 |
| N-H | C=CC1=C[N]C=C1 + [H] (hydrogen atom) | 384.6 |

## C=Cc1cn[nH]c1

| bond | radicals formed | bond dissociation enthalpy (kJ/mol) |
| --- | --- | --- |
| C-C | [CH]=C (vinyl radical) + [c]1cn[nH]c1 | 516.9 |
| C-H | C=Cc1[c][nH]nc1 + [H] (hydrogen atom) | 500.9 |
| C-H | C=Cc1[c]n[nH]c1 + [H] (hydrogen atom) | 490.1 |
| C-H | [CH]=Cc1cn[nH]c1 + [H] (hydrogen atom) | 466.7 |
| C-H | C=[C]c1cn[nH]c1 + [H] (hydrogen atom) | 440.5 |
| N-H | C=CC1=C[N]N=C1 + [H] (hydrogen atom) | 421.8 |

## C=Cc1cnn[nH]1

| bond | radicals formed | bond dissociation enthalpy (kJ/mol) |
| --- | --- | --- |
| C-C | [CH]=C (vinyl radical) + [c]1cnn[nH]1 | 523.6 |
| C-H | C=Cc1[c]nn[nH]1 + [H] (hydrogen atom) | 500.9 |
| C-H | [CH]=Cc1cnn[nH]1 + [H] (hydrogen atom) | 464.8 |
| C-H | C=[C]c1cnn[nH]1 + [H] (hydrogen atom) | 439.9 |
| N-H | C=CC1=CN=N[N]1 + [H] (hydrogen atom) | 414.5 |

## C=Cc1cnnc(O)n1

| bond | radicals formed | bond dissociation enthalpy (kJ/mol) |
| --- | --- | --- |
| C-O | C=Cc1cnn[c]n1 + [OH] (hydroxyl radical) | 495.6 |
| C-C | [CH]=C (vinyl radical) + Oc1n[c]cnn1 | 469.0 |
| C-H | [CH]=Cc1cnnc(O)n1 + [H] (hydrogen atom) | 467.5 |
| C-H | C=Cc1[c]nnc(O)n1 + [H] (hydrogen atom) | 457.9 |
| C-H | C=[C]c1cnnc(O)n1 + [H] (hydrogen atom) | 444.2 |
| O-H | C=Cc1cnnc([O])n1 + [H] (hydrogen atom) | 400.2 |